Conformers, calculated (gas phase, atoms numbered as in the SMILES, hydrogens last, ±0.1 kcal/mol)

**C[C@@H](CCC=O)P(C)(C)=O**

conformer: shape | ΔE (kcal/mol)
- 1: C1-C2-C3-C4 67°; C2-C3-C4-C5 91°; C3-C4-C5-O6 28°; C1-C2-P7-C8 168° | 0.00
- 2: C1-C2-C3-C4 58°; C2-C3-C4-C5 173°; C3-C4-C5-O6 -4°; C1-C2-P7-C8 175° | 0.81
- 3: C1-C2-C3-C4 -74°; C2-C3-C4-C5 -72°; C3-C4-C5-O6 -3°; C1-C2-P7-C8 170° | 0.89
- 4: C1-C2-C3-C4 58°; C2-C3-C4-C5 -92°; C3-C4-C5-O6 -5°; C1-C2-P7-C8 175° | 1.40
- 5: C1-C2-C3-C4 178°; C2-C3-C4-C5 63°; C3-C4-C5-O6 2°; C1-C2-P7-C8 145° | 1.64

**C=Cc1ccnc([N+](=O)[O-])n1**

- 1: C1-C2-C3-C4 180°; N6-C7-N8-O9 180° | 0.00
- 2: C1-C2-C3-C4 0°; N6-C7-N8-O9 180° | 1.10

**NCCC(=S)OCB(O)O**

- 1: H11-N1-C2-C3 -168°; N1-C2-C3-C4 61°; C2-C3-C4-S5 70°; C3-C4-O6-C7 177°; C4-O6-C7-B8 -175° | 0.00
- 2: H11-N1-C2-C3 -71°; N1-C2-C3-C4 179°; C2-C3-C4-S5 90°; C3-C4-O6-C7 175°; C4-O6-C7-B8 71° | 0.81
- 3: H11-N1-C2-C3 174°; N1-C2-C3-C4 179°; C2-C3-C4-S5 -89°; C3-C4-O6-C7 -178°; C4-O6-C7-B8 71° | 2.97
- 4: H11-N1-C2-C3 60°; N1-C2-C3-C4 -180°; C2-C3-C4-S5 91°; C3-C4-O6-C7 176°; C4-O6-C7-B8 -179° | 3.09

**C=C(C)[C@@H](Cl)CCC(F)F**

- 1: C1-C2-C4-Cl5 114°; C2-C4-C6-C7 61°; C4-C6-C7-C8 179°; C6-C7-C8-F9 64° | 0.00
- 2: C1-C2-C4-Cl5 114°; C2-C4-C6-C7 174°; C4-C6-C7-C8 -176°; C6-C7-C8-F9 60° | 0.01
- 3: C1-C2-C4-Cl5 116°; C2-C4-C6-C7 -180°; C4-C6-C7-C8 -53°; C6-C7-C8-F9 -172° | 0.39
- 4: C1-C2-C4-Cl5 115°; C2-C4-C6-C7 56°; C4-C6-C7-C8 59°; C6-C7-C8-F9 173° | 0.45
- 5: C1-C2-C4-Cl5 -115°; C2-C4-C6-C7 176°; C4-C6-C7-C8 -174°; C6-C7-C8-F9 61° | 0.74

**CO[C@@H](Cl)CCc1ccccc1**

- 1: C1-O2-C3-Cl4 71°; O2-C3-C5-C6 60°; C3-C5-C6-C7 57°; C5-C6-C7-C8 73° | 0.00
- 2: C1-O2-C3-Cl4 70°; O2-C3-C5-C6 59°; C3-C5-C6-C7 58°; C5-C6-C7-C8 76° | 0.00
- 3: C1-O2-C3-Cl4 70°; O2-C3-C5-C6 177°; C3-C5-C6-C7 -57°; C5-C6-C7-C8 105° | 0.17
- 4: C1-O2-C3-Cl4 69°; O2-C3-C5-C6 -56°; C3-C5-C6-C7 178°; C5-C6-C7-C8 89° | 1.00
- 5: C1-O2-C3-Cl4 69°; O2-C3-C5-C6 175°; C3-C5-C6-C7 -176°; C5-C6-C7-C8 93° | 1.25

**N#C[C@@H](CC=O)N=O**

- 1: C2-C3-C4-C5 -165°; C3-C4-C5-O6 15°; C2-C3-N7-O8 -131° | 0.00
- 2: C2-C3-C4-C5 -175°; C3-C4-C5-O6 3°; C2-C3-N7-O8 94° | 1.20
- 3: C2-C3-C4-C5 -81°; C3-C4-C5-O6 -10°; C2-C3-N7-O8 -146° | 1.52
- 4: C2-C3-C4-C5 -70°; C3-C4-C5-O6 -5°; C2-C3-N7-O8 138° | 1.89